Conformers, calculated (gas phase, atoms numbered as in the SMILES, hydrogens last, machine-learned potential, ±0.4 kJ/mol)

C1CC[C@@H]2C[C@@H]3NCC[C@]23CC1

conformer: shape; energy above the lowest (kJ/mol)
- 1: differs in other angles; 0.0
- 2: differs in other angles; 4.3
- 3: differs in other angles; 5.9

C1CC[C@@H]2C[C@H]3NCC[C@@]23CC1

- 1: differs in other angles; 0.0
- 2: differs in other angles; 8.0
- 3: differs in other angles; 12.8
- 4: differs in other angles; 18.1
- 5: differs in other angles; 22.2